# Computed geometry and vibrations (isolated molecules, Å, at the energy minimum)

## C#CN1CC[C@@H](NC(C)=O)CC1=O, C9H12N2O2

Frequencies (harmonic, cm-1): 33, 42, 58, 67, 102, 144, 155, 191, 238, 325, 348, 369, 395, 436, 444, 487, 509, 545, 578, 600, 625, 656, 671, 689, 742, 879, 886, 933, 979, 1003, 1018, 1042, 1060, 1110, 1119, 1146, 1185, 1235, 1262, 1271, 1288, 1330, 1346, 1372, 1380, 1402, 1410, 1452, 1469, 1480, 1495, 1495, 1525, 1545, 1746, 1756, 2206, 3049, 3056, 3059, 3062, 3076, 3111, 3118, 3129, 3142, 3152, 3472, 3641
Zero-point energy: 127.7 kcal/mol
Entropy at 298.15 K (vibrations below 60 cm^-1 counted as 60): 482.5 J/(mol K)
Rotational constants (GHz): 1.428, 0.483, 0.461

25
C#CN1CC[C@@H](NC(C)=O)CC1=O
C -0.8555 -3.1772 1.2193
H 2.5818 -0.2904 -0.5037
H -1.4947 2.2883 -0.0621
H -1.6063 0.5331 -0.1590
O -0.4304 -1.3835 2.7455
H 0.5123 -1.5886 -0.2409
N 0.3627 -1.1487 0.6495
H 1.5853 0.0247 1.8382
N -0.1249 1.4070 -1.3490
H -0.6531 1.0258 1.9867
H 2.4963 1.3718 0.0455
H -0.5171 -3.9209 1.9360
C -0.0304 1.2409 1.1212
C -0.9104 1.3716 -0.1016
C -1.4790 2.0773 -3.4110
C -0.8072 1.7522 -2.4671
H -0.5649 -3.4799 0.2157
H 0.5037 2.1744 1.3067
C 1.1543 0.8921 -1.5037
C 1.8919 0.5086 -0.2372
H -1.9407 -3.1292 1.2769
H -2.0455 2.3616 -4.2613
C 0.9957 0.1315 0.9274
C -0.2947 -1.8366 1.6221
O 1.6709 0.7940 -2.5941

## O=C(Nc1cccnn1)[C@@H]1CCCC[C@@]2(NO)SCO[C@]12F, C13H17FN4O3S

Frequencies (harmonic, cm-1): 10, 36, 54, 72, 96, 110, 140, 152, 163, 178, 194, 207, 248, 257, 270, 297, 311, 341, 361, 366, 374, 386, 407, 422, 471, 506, 524, 539, 543, 572, 622, 626, 636, 666, 700, 740, 747, 764, 788, 803, 826, 831, 858, 864, 911, 919, 956, 958, 966, 972, 999, 1006, 1018, 1040, 1046, 1058, 1062, 1068, 1091, 1117, 1119, 1133, 1153, 1171, 1200, 1209, 1216, 1234, 1247, 1256, 1272, 1290, 1314, 1339, 1349, 1352, 1382, 1382, 1391, 1400, 1408, 1418, 1422, 1478, 1481, 1486, 1498, 1500, 1518, 1531, 1552, 1614, 1625, 1751, 3032, 3042, 3044, 3058, 3069, 3078, 3080, 3091, 3116, 3125, 3156, 3199, 3214, 3258, 3482, 3603, 3614
Zero-point energy: 194.7 kcal/mol
Entropy at 298.15 K (vibrations below 60 cm^-1 counted as 60): 592.1 J/(mol K)
Rotational constants (GHz): 0.544, 0.147, 0.140

39
O=C(Nc1cccnn1)[C@@H]1CCCC[C@@]2(NO)SCO[C@]12F
C -1.3949 -1.5242 2.8646
O 0.2679 0.4371 1.5319
C 0.0434 -0.7694 -0.5461
C -0.2172 -0.5037 0.9318
H -2.7373 -2.2313 6.2606
H 0.6917 0.7722 -3.8726
C -1.4923 -0.8745 5.1185
H 2.1360 -0.4353 -0.1934
N -2.1914 -2.5692 3.0872
C 1.5184 -1.1446 -0.7413
H -2.7974 1.6500 -2.2491
H -1.2444 -0.2346 5.9525
N -2.6587 -2.8015 4.3068
H -2.5742 2.7030 -0.8183
C -1.0012 -0.6217 3.8590
H 2.9807 -0.0575 -3.7056
C -2.0901 2.0252 -1.5129
F -0.9713 -0.2200 -2.5810
C -0.4850 0.3775 -1.4209
C 1.9884 -1.2119 -2.1979
H 3.1578 0.5816 -2.0817
C 2.4457 0.1288 -2.7726
C 1.3435 1.1362 -3.0813
O -1.5509 0.9558 -0.7593
H 1.6504 -2.1231 -0.2753
C -2.3212 -1.9809 5.2957
H -0.3561 0.2073 3.6257
H 1.2123 -1.6518 -2.8297
H -0.5679 -1.6164 -0.8629
H 1.2097 3.7446 -1.2010
H 1.8039 2.0575 -3.4382
O 1.9343 3.1219 -1.0197
H 2.8386 -1.8943 -2.2360
H -1.3999 -2.1807 0.9612
N -1.0036 -1.4482 1.5275
S -0.7088 2.8397 -2.3814
C 0.4765 1.4974 -1.8780
H 0.7612 1.9735 0.0942
N 1.3033 1.8855 -0.7607

## O=C(Nc1cccnn1)[C@@H]1CCCC[C@]2(NO)SCO[C@@]12F, C13H17FN4O3S

Frequencies (harmonic, cm-1): 24, 34, 50, 78, 86, 112, 120, 148, 156, 178, 215, 224, 238, 262, 281, 289, 298, 326, 334, 363, 371, 387, 388, 404, 460, 463, 511, 535, 547, 599, 623, 632, 649, 675, 696, 715, 751, 764, 784, 815, 827, 830, 858, 885, 897, 926, 942, 954, 963, 972, 991, 1012, 1017, 1035, 1038, 1046, 1065, 1067, 1095, 1118, 1119, 1141, 1152, 1175, 1193, 1208, 1219, 1234, 1250, 1251, 1278, 1288, 1317, 1321, 1336, 1350, 1363, 1367, 1385, 1397, 1403, 1408, 1412, 1478, 1480, 1485, 1495, 1501, 1507, 1518, 1563, 1616, 1626, 1759, 3026, 3046, 3062, 3067, 3073, 3077, 3086, 3094, 3122, 3124, 3162, 3197, 3213, 3256, 3478, 3567, 3822
Zero-point energy: 194.7 kcal/mol
Entropy at 298.15 K (vibrations below 60 cm^-1 counted as 60): 594.4 J/(mol K)
Rotational constants (GHz): 0.563, 0.162, 0.138

39
O=C(Nc1cccnn1)[C@@H]1CCCC[C@]2(NO)SCO[C@@]12F
C 2.4230 5.3987 -0.6585
F -1.3621 0.4107 0.0801
H -1.0605 -4.5014 1.7273
C 1.9563 3.3069 -1.6877
C -1.8637 -2.8378 -0.9884
S -2.2930 -0.9051 2.6930
C -0.5270 -0.4641 0.7593
O -1.2631 -3.7356 2.2701
O 1.0930 0.6081 -2.0777
H -1.6417 1.4092 2.3886
H -0.7489 0.6563 3.7454
H 0.0718 -2.3428 2.4131
H -1.3932 -3.7767 -0.6846
C -0.8606 -2.0351 -1.8138
H -2.7115 -3.1082 -1.6206
C 2.2761 4.6379 -1.8174
N 2.2692 4.8982 0.5621
H -3.1128 -2.7928 0.7579
C 1.8028 2.8437 -0.3750
N 1.9563 3.6161 0.7016
C -1.1457 0.5105 2.7468
H 0.7416 -2.8441 -0.6448
C 0.5094 -1.9068 -1.1472
H -3.0134 -1.2579 -0.0781
C 1.0908 0.5235 -0.8665
H -1.2617 -1.0496 -2.0568
H 1.4928 -1.0283 0.5432
H 1.3521 1.3959 0.9597
N 1.4801 1.5335 -0.0329
C 0.6789 -0.7695 -0.1372
C -2.4319 -2.1236 0.2325
N -0.4946 -2.7008 1.6500
H 1.2619 -1.7449 -1.9158
H -0.7184 -2.5502 -2.7647
C -1.4047 -1.6373 1.2479
O -0.0541 0.1845 1.8977
H 2.4117 5.0873 -2.7900
H 1.8209 2.6426 -2.5234
H 2.6739 6.4489 -0.6950

## COC(=O)c1cccc(OCC#N)c1, C10H9NO3

Frequencies (harmonic, cm-1): 36, 45, 60, 110, 129, 160, 182, 209, 233, 264, 334, 350, 365, 418, 440, 480, 544, 560, 632, 678, 692, 769, 798, 822, 890, 900, 919, 929, 998, 1015, 1026, 1053, 1095, 1106, 1146, 1180, 1186, 1223, 1257, 1303, 1318, 1329, 1360, 1402, 1474, 1486, 1496, 1499, 1508, 1526, 1644, 1653, 1779, 2296, 3059, 3067, 3138, 3150, 3182, 3197, 3212, 3221, 3232
Zero-point energy: 109.7 kcal/mol
Entropy at 298.15 K (vibrations below 60 cm^-1 counted as 60): 476.1 J/(mol K)
Rotational constants (GHz): 1.084, 0.440, 0.334

23
COC(=O)c1cccc(OCC#N)c1
H -1.0380 -4.3631 -0.7187
C 0.5256 -1.7511 0.4007
O 0.1343 -3.0542 0.2344
H -1.0145 -0.7455 -0.7583
H -0.4029 3.9902 -1.9341
C 1.6624 -1.5724 1.1895
O 0.1809 2.9435 -0.2404
C 0.3859 0.6201 0.0738
C -0.4794 4.0571 -0.8521
C 1.5160 0.8117 0.8568
C 2.1499 -0.2967 1.4138
H 2.1424 -2.4424 1.6131
C -0.3370 1.7517 -0.5672
N -3.2328 -2.5957 0.6723
H 0.0345 4.9367 -0.4831
O -1.2817 1.6179 -1.3057
C -2.2524 -2.8931 0.1377
H 3.0301 -0.1637 2.0259
H -1.5283 4.0754 -0.5700
H 1.8914 1.8081 1.0264
H -0.9544 -2.7823 -1.5107
C -0.1220 -0.6613 -0.1571
C -1.0097 -3.2909 -0.5469

## C1O[C@@H]2CO[C@@H]2CS1, C5H8O2S

Frequencies (harmonic, cm-1): 60, 168, 233, 331, 353, 407, 462, 601, 719, 758, 785, 834, 891, 940, 970, 978, 1025, 1054, 1087, 1118, 1158, 1176, 1195, 1231, 1270, 1283, 1292, 1339, 1355, 1379, 1399, 1474, 1509, 1516, 3026, 3053, 3060, 3073, 3085, 3120, 3137, 3147
Zero-point energy: 81.6 kcal/mol
Entropy at 298.15 K (vibrations below 60 cm^-1 counted as 60): 352.7 J/(mol K)
Rotational constants (GHz): 3.475, 1.549, 1.179

16
C1O[C@@H]2CO[C@@H]2CS1
H -2.4987 -1.3314 -0.5593
H -1.2025 1.0958 1.2186
H -1.2612 -1.0991 -1.8333
C 0.4199 1.5783 -0.1200
H 0.6817 1.4036 -1.1604
O 0.7664 -1.0456 -0.3666
H -0.6463 -1.3321 1.1153
C -1.5982 -0.7897 -0.8453
C -0.4910 -0.7578 0.2004
H 1.8050 -1.2749 1.4046
C 1.8223 -0.6890 0.4821
O -1.7880 0.6416 -0.7537
S 1.7756 1.0915 0.9748
H 2.7375 -0.8836 -0.0673
C -0.7795 0.7502 0.2746
H 0.2570 2.6423 0.0354

## CSCC(=O)N(C)CF, C5H10FNOS

Frequencies (harmonic, cm-1): 35, 43, 72, 88, 101, 130, 172, 191, 286, 325, 432, 466, 486, 599, 690, 733, 780, 810, 901, 981, 985, 999, 1017, 1082, 1130, 1157, 1220, 1261, 1294, 1349, 1366, 1415, 1436, 1463, 1472, 1478, 1487, 1500, 1529, 1543, 1738, 3050, 3050, 3081, 3102, 3125, 3141, 3145, 3152, 3173, 3175
Zero-point energy: 96.4 kcal/mol
Entropy at 298.15 K (vibrations below 60 cm^-1 counted as 60): 443.5 J/(mol K)
Rotational constants (GHz): 1.979, 0.937, 0.754

19
CSCC(=O)N(C)CF
H 1.1918 0.5177 2.0846
C 2.7844 -0.7682 0.0140
C 0.5468 -0.1136 1.4790
H 3.3659 -0.1231 0.6682
H -0.2747 -0.4744 2.0949
H 2.3908 -0.1877 -0.8165
C -1.8000 -0.7929 -0.0088
C 0.0691 0.7403 0.3221
F -2.7457 -0.4058 0.9447
O 0.6500 1.7719 0.0414
C -1.5293 1.1909 -1.4398
H -2.3558 -1.1746 -0.8609
S 1.4625 -1.5748 0.9333
H -2.0558 0.5969 -2.1825
H -2.2156 1.9216 -1.0121
H 3.4196 -1.5633 -0.3685
H -1.1959 -1.5775 0.4321
H -0.7061 1.7190 -1.9071
N -1.0020 0.2975 -0.4181